**Deprotonation enthalpies (calculated, gas phase, 298.15 K, machine-learned potential, ±2 kJ/mol)**

**CC(C)C(O)NC(=O)c1ccccc1**

ion formed: atom; deprotonation enthalpy (kJ/mol)
CC(C)C(O)[N-]C(=O)c1ccccc1: N; 1439.5
CC(C)C([O-])NC(=O)c1ccccc1: O; 1501.8

**CC(C)CNC(=O)c1ccccc1**

CC(C)C[N-]C(=O)c1ccccc1: N; 1472.5

**CC(C)NC(=O)c1ccccc1**

CC(C)[N-]C(=O)c1ccccc1: N; 1473.3